Calculated positions (bohr), a relaxed molecule. Atoms in no particular order

Positions:
C1 2.357 2.055 2.899
H2 -0.939 8.527 3.596
H3 -3.148 -4.017 -5.095
H4 4.917 3.371 5.743
C5 0.246 2.615 1.420
H6 2.713 -5.377 -3.221
C7 -0.013 6.716 3.403
H8 1.413 -6.160 -0.276
C9 3.276 3.819 4.611
C10 2.093 6.151 4.870
N11 -2.707 1.435 -1.842
H12 -2.565 5.378 0.531
H13 0.623 -9.132 -3.909
N14 0.422 -1.504 -0.508
N15 -0.487 -7.617 -3.578
C16 -0.733 0.742 -0.416
H17 -5.133 0.292 -4.644
H18 -1.952 -8.229 -2.514
H19 2.814 7.525 6.201
C20 0.931 -5.681 -2.228
C21 -0.445 -3.191 -2.168
H22 3.261 0.239 2.680
C23 -3.542 -0.273 -3.488
C24 -2.470 -2.648 -3.746
C25 -0.934 4.960 1.683

Bonds of each atom but hydrogen, with their lengths:
C1: C5 2.638, C9 2.624, H22 2.040
C5: C1 2.638, C16 2.800, C25 2.638
C7: H2 2.043, C10 2.628, C25 2.625
C9: C1 2.624, H4 2.043, C10 2.628
C10: C7 2.628, C9 2.628, H19 2.044
N11: C16 2.532, C23 2.515
N14: C16 2.527, C21 2.521
N15: H13 1.907, H18 1.911, C20 2.753
C16: C5 2.800, N11 2.532, N14 2.527
C20: H6 2.063, H8 2.067, N15 2.753, C21 2.846
C21: N14 2.521, C20 2.846, C24 2.624
C23: N11 2.515, H17 2.046, C24 2.618
C24: H3 2.038, C21 2.624, C23 2.618
C25: C5 2.638, C7 2.625, H12 2.040

Aromatic bonds: C1:C5, C1:C9, C5:C25, C7:C10, C7:C25, C9:C10, N11:C16, N11:C23, N14:C16, N14:C21, C21:C24, C23:C24

SMILES: NCc1ccnc(-c2ccccc2)n1

Atoms in the order of the SMILES: N15, C20, C21, C24, C23, N11, C16, C5, C25, C7, C10, C9, C1, N14